**Reaction enthalpies from bond strengths, calculated (isolated molecules, 298.15 K, bond dissociation enthalpies in kJ/mol, from a machine-learned potential, ±2 kJ/mol)**

CPCC(C)=O + hydrogen fluoride, F → fluoromethane, CF + CC(=O)CP
Broken: C-P in CPCC(C)=O 311.4, F-H in hydrogen fluoride, F 570.3
Formed: C-F in fluoromethane, CF 461.5, P-H in CC(=O)CP 342.2
ΔH = 881.7 - 803.7 = 78.0 kJ/mol

C=NC(=O)CC(C)C + hydrogen peroxide, OO → water, O + C=NC(=O)CC(C)(C)O
Broken: H-C in C=NC(=O)CC(C)C 405.7, O-O in hydrogen peroxide, OO 209.5
Formed: H-O in water, O 496.4, C-O in C=NC(=O)CC(C)(C)O 408.7
ΔH = 615.2 - 905.1 = -289.9 kJ/mol

CC(=O)OCC(=O)CS + hydrogen bromide, Br → CC(=O)OCC(=O)Br + methanethiol, CS
Broken: C-C in CC(=O)OCC(=O)CS 323.9, Br-H in hydrogen bromide, Br 364.7
Formed: C-Br in CC(=O)OCC(=O)Br 290.2, C-H in methanethiol, CS 396.7
ΔH = 688.6 - 686.9 = 1.7 kJ/mol

CCC(C)N=[N+]=[N-] + hydrogen, [H][H] → CC(C)N=[N+]=[N-] + methane, C
Broken: C-C in CCC(C)N=[N+]=[N-] 381.1, H-H in hydrogen, [H][H] 435.4
Formed: C-H in CC(C)N=[N+]=[N-] 430.5, C-H in methane, C 438.0
ΔH = 816.5 - 868.5 = -52.0 kJ/mol